**Computed bonds broken and formed (isolated molecules, 298.15 K, bond dissociation enthalpies in kcal/mol, from a machine-learned potential, ±0.7 kcal/mol)**

COc1ccc(C(CC=O)CC2CCC2)cc1 + ClCl -> COc1ccc(C(CC=O)CC2CCC2)cc1Cl + Cl; broken C-H in COc1ccc(C(CC=O)CC2CCC2)cc1 112.4, Cl-Cl in ClCl 57.8; formed C-Cl in COc1ccc(C(CC=O)CC2CCC2)cc1Cl 94.2, H-Cl in Cl 103.0; ΔH 170.2 - 197.2 = -27.0 kcal/mol